Bond dissociation enthalpy by substituent, computed (isolated molecules, 298.15 K, ±0.5 kcal/mol):

| substituent | molecule | product | bond dissociation enthalpy (kcal/mol) |
| --- | --- | --- | --- |
| formyl | CC(C=O)CCN(C)C | [CH3] + CN(C)CC[CH]C=O | 80.6 |
| mercapto | CC(S)CCN(C)C | [CH3] + CN(C)CC[CH]S | 83.3 |
| cyclopropyl | CC(CCN(C)C)C1CC1 | [CH3] + CN(C)CC[CH]C1CC1 | 87.7 |
| ethyl | CCC(C)CCN(C)C | CC[CH]CCN(C)C + [CH3] | 87.9 |
| fluoro | CC(F)CCN(C)C | [CH3] + CN(C)CC[CH]F | 92.6 |